## Computed isomers (isolated molecules, 298.15 K)

### C7H11BF3NO2 (±0.01 eV)

isomer: relative enthalpy (eV)
OB(O)[C@@]12C[C@@H]1C[C@@H](C(F)(F)F)CN2: 0.000
OB(O)[C@@]12C[C@@H]1C[C@H](C(F)(F)F)CN2: 0.083
OB(O)[C@@]12C[C@H]1C[C@H](C(F)(F)F)CN2: 1.612

### C10H20OSSi (±0.01 eV)

C=C[C@@H](OC/C=C/SC)[Si](C)(C)C: 0.000
C=C[C@@H](OC/C=C\SC)[Si](C)(C)C: 0.003

### C7H5N3O (±0.02 eV)

N#CCC(=O)c1cnccn1: 0.000
Cc1ncc(C=O)nc1C#N: 0.009
c1nc2cnc3c(c2o1)CN3: 0.841
N#Cc1ncccc1/C=N/O: 1.219
C=Cc1cncc2nnoc12: 1.464
C#Cc1nccc(/C=N/O)n1: 2.731
C#Cc1nccnc1/C=N\O: 2.987

### C12H10FNS (±0.011 eV)

Fc1ccc([C@@H]2N[C@H]2c2cccs2)cc1: 0.000
Fc1ccc([C@@H]2N[C@@H]2c2cccs2)cc1: 0.111

### C6H12ClN (±0.008 eV)

NC[C@@H]1CCC[C@@H]1Cl: 0.000
NC[C@@H]1CCC[C@H]1Cl: 0.040

### C12H12N2O2S (±0.03 eV)

CC(=O)NCC(=S)OCc1ccc(C#N)cc1: 0.000
O[C@@H](c1ccc2ncncc2c1)[C@@H]1COCS1: 0.303
CS(=O)(=O)c1cnc(Cc2ccccc2)cn1: 0.579
NC(=O)CSc1ccccc1Cc1ccon1: 0.666
c1cc(CSc2nc3c(o2)CCOC3)ccn1: 0.913
CS(=O)(=O)c1ccc(Cc2ccccc2)nn1: 1.313

### C10H13NO2 (±0.02 eV)

CCNC(=O)OCc1ccccc1: 0.000
CC(=O)Nc1ccc(CCO)cc1: 0.154
CN(C)Cc1cccc(C(=O)O)c1: 0.359
COc1ccc(CNC(C)=O)cc1: 0.539
CC(=O)C[C@H]1C=C[C@@H](C(N)=O)C=C1: 0.758
CC(=O)Oc1ccccc1N(C)C: 0.809
Cc1ccc(COC(=N)CO)cc1: 0.971
CC(=O)ONCCc1ccccc1: 1.677
C=C(C)CN(C=O)Cc1ccco1: 1.683
Nc1ccc([C@@H](O)C[C@@H]2CO2)cc1: 1.730
CC(=O)N[C@H]1C=C[C@@H]([C@@H]2CO2)C=C1: 2.211
C#C[C@@H](C=C)OC/C=C\NC(C)=O: 3.531

### C11H14N2O (±0.03 eV)

CC(=O)N[C@@H]1CN1c1ccc(C)cc1: 0.000
C=C[C@@H](OC(C)=N)c1ccc(N)cc1: 0.020
C#C[C@@H]1C[C@@H](C#N)CC[C@@H]1NC(C)=O: 0.432